## Bond lengths and angles (calculated, isolated molecules, atoms numbered as in the SMILES, hydrogens last)

### C=C[C@@H](CO)C[C@H]([SiH3])C=C

bond    length (Å)
C1=C2   1.334
C2-C3   1.498
C3-C4   1.527
C4-O5   1.414
C3-C6   1.532
C6-C7   1.531
C7-Si8  1.885
C7-C9   1.500
C9=C10  1.335

angle      value (degrees)
C1-C2-C3   124.6
C2-C3-C4   109.5
C2-C3-C6   111.1
C4-C3-C6   109.9
C3-C4-O5   112.7
C3-C6-C7   113.7
C6-C7-Si8  110.3
C6-C7-C9   115.2
Si8-C7-C9  107.9
C7-C9-C10  126.6

### CC(C)CO/C=C/CO

bond   length (Å)
C1-C2  1.522
C2-C3  1.523
C2-C4  1.514
C4-O5  1.421
O5-C6  1.349
C6=C7  1.338
C7-C8  1.492
C8-O9  1.425

angle     value (degrees)
C1-C2-C3  111.2
C1-C2-C4  111.2
C3-C2-C4  109.1
C2-C4-O5  108.8
C4-O5-C6  116.1
O5-C6-C7  128.2
C6-C7-C8  120.6
C7-C8-O9  112.4

### CC(C)CO/C=C\CO

bond   length (Å)
C1-C2  1.522
C2-C3  1.523
C2-C4  1.520
C4-O5  1.424
O5-C6  1.359
C6=C7  1.334
C7-C8  1.493
C8-O9  1.427

angle     value (degrees)
C1-C2-C3  111.5
C1-C2-C4  110.9
C3-C2-C4  109.3
C2-C4-O5  112.7
C4-O5-C6  114.1
O5-C6-C7  122.8
C6-C7-C8  124.2
C7-C8-O9  112.2

### CNc1cccc(OCc2nnsn2)c1B(O)O

bond     length (Å)
C1-N2    1.438
N2-C3    1.361
C3:C4    1.411
C4:C5    1.378
C5:C6    1.392
C6:C7    1.388
C7-O8    1.376
O8-C9    1.401
C9-C10   1.494
C10:N11  1.368
N11:N12  1.295
N12:S13  1.653
S13:N14  1.618
C7:C15   1.407
C15-B16  1.568
B16-O17  1.380
B16-O18  1.357
C15:C3   1.424
N14:C10  1.316

angle       value (degrees)
C1-N2-C3    123.3
N2-C3-C4    118.8
N2-C3-C15   121.1
C4-C3-C15   120.0
C3-C4-C5    120.5
C4-C5-C6    121.4
C5-C6-C7    117.8
C6-C7-O8    121.0
C6-C7-C15   123.9
O8-C7-C15   115.1
C7-O8-C9    118.4
O8-C9-C10   107.1
C9-C10-N11  119.2
C9-C10-N14  123.4

### CP(C)[C@@H]1CC[C@@H]1c1cccs1

bond     length (Å)
C1-P2    1.837
P2-C3    1.839
P2-C4    1.844
C4-C5    1.552
C5-C6    1.542
C6-C7    1.543
C7-C8    1.489
C8:C9    1.369
C9:C10   1.423
C10:C11  1.365
C11:S12  1.712
C7-C4    1.566
S12:C8   1.723

angle      value (degrees)
C1-P2-C3   98.7
C1-P2-C4   100.3
C3-P2-C4   97.3
P2-C4-C5   111.3
P2-C4-C7   114.9
C5-C4-C7   87.3
C4-C5-C6   88.7
C5-C6-C7   88.5
C6-C7-C8   120.0
C6-C7-C4   88.2
C8-C7-C4   120.3
C7-C8-C9   129.2
C7-C8-S12  120.2
C9-C8-S12  110.5

### CP(C)[C@@H]1CC[C@H]1c1cccs1

bond     length (Å)
C1-P2    1.838
P2-C3    1.838
P2-C4    1.832
C4-C5    1.548
C5-C6    1.543
C6-C7    1.549
C7-C8    1.485
C8:C9    1.368
C9:C10   1.423
C10:C11  1.364
C11:S12  1.714
C7-C4    1.556
S12:C8   1.725

angle      value (degrees)
C1-P2-C3   99.3
C1-P2-C4   99.0
C3-P2-C4   98.8
P2-C4-C5   119.4
P2-C4-C7   117.5
C5-C4-C7   87.9
C4-C5-C6   88.2
C5-C6-C7   88.3
C6-C7-C8   120.8
C6-C7-C4   87.7
C8-C7-C4   119.7
C7-C8-C9   128.1
C7-C8-S12  121.5
C9-C8-S12  110.4